## Conformers of COC(=O)[C@H]1CCOC1=O (calculated, gas phase, atoms numbered as in the SMILES, hydrogens last, ±0.1 kcal/mol)

conformer	shape	relative energy (kcal/mol)
1	C1-O2-C3-O4 -3°; O2-C3-C5-C6 158°	0.00
2	C1-O2-C3-O4 -4°; O2-C3-C5-C6 152°	0.07
3	C1-O2-C3-O4 2°; O2-C3-C5-C6 -60°	1.09
4	C1-O2-C3-O4 -178°; O2-C3-C5-C6 160°	6.88